Conformers, calculated (gas phase, atoms numbered as in the SMILES, hydrogens last, ±0.004 eV)

CCOCc1ncc2cc([C@@H](O)[C@@H]3C[C@@H]4[C@H]3N[C@H]4C)cnc2n1

conformer: shape, relative energy (eV)
- 1: C1-C2-O3-C4 178°; C2-O3-C4-C5 66°; O3-C4-C5-N6 45°; C9-C10-C11-O12 -23°; C10-C11-O12-H34 -66°, 0.000
- 2: C1-C2-O3-C4 178°; C2-O3-C4-C5 65°; O3-C4-C5-N6 48°; C9-C10-C11-O12 -30°; C10-C11-O12-H34 172°, 0.024
- 3: C1-C2-O3-C4 -179°; C2-O3-C4-C5 -76°; O3-C4-C5-N6 179°; C9-C10-C11-O12 -7°; C10-C11-O12-H34 76°, 0.036
- 4: C1-C2-O3-C4 177°; C2-O3-C4-C5 66°; O3-C4-C5-N6 50°; C9-C10-C11-O12 -32°; C10-C11-O12-H34 -61°, 0.036
- 5: C1-C2-O3-C4 179°; C2-O3-C4-C5 -177°; O3-C4-C5-N6 69°; C9-C10-C11-O12 130°; C10-C11-O12-H34 -59°, 0.041

CCOCc1ncc2cc([C@@H](O)[C@@H]3C[C@H]4[C@@H]3N[C@H]4C)cnc2n1

- 1: C1-C2-O3-C4 179°; C2-O3-C4-C5 70°; O3-C4-C5-N6 67°; C9-C10-C11-O12 -14°; C10-C11-O12-H34 161°; hydrogen bond O12-H···N17 1.85 Å, 0.000
- 2: C1-C2-O3-C4 -179°; C2-O3-C4-C5 -177°; O3-C4-C5-N6 76°; C9-C10-C11-O12 -13°; C10-C11-O12-H34 161°; hydrogen bond O12-H···N17 1.86 Å, 0.027
- 3: C1-C2-O3-C4 -61°; C2-O3-C4-C5 -59°; O3-C4-C5-N6 -66°; C9-C10-C11-O12 -14°; C10-C11-O12-H34 162°; hydrogen bond O12-H···N17 1.85 Å, 0.040
- 4: C1-C2-O3-C4 -70°; C2-O3-C4-C5 -167°; O3-C4-C5-N6 70°; C9-C10-C11-O12 -16°; C10-C11-O12-H34 161°; hydrogen bond O12-H···N17 1.85 Å, 0.076
- 5: C1-C2-O3-C4 -180°; C2-O3-C4-C5 -177°; O3-C4-C5-N6 72°; C9-C10-C11-O12 156°; C10-C11-O12-H34 158°; hydrogen bond O12-H···N17 1.86 Å, 0.078

CS(=O)(=O)c1ccc([C@@H](O)[C@H]2CSC[C@H](S)c3c[nH]cc32)cc1

- 1: C1-S2-C5-C6 -76°; C7-C8-C9-O10 -25°; C8-C9-O10-H30 -62°; C8-C9-C11-C12 -65°; C14-C15-S16-H37 175°, 0.000
- 2: C1-S2-C5-C6 101°; C7-C8-C9-O10 157°; C8-C9-O10-H30 -177°; C8-C9-C11-C12 -65°; C14-C15-S16-H37 175°, 0.039
- 3: C1-S2-C5-C6 -89°; C7-C8-C9-O10 139°; C8-C9-O10-H30 168°; C8-C9-C11-C12 62°; C14-C15-S16-H37 38°, 0.061
- 4: C1-S2-C5-C6 92°; C7-C8-C9-O10 129°; C8-C9-O10-H30 -46°; C8-C9-C11-C12 57°; C14-C15-S16-H37 -43°, 0.077
- 5: C1-S2-C5-C6 -90°; C7-C8-C9-O10 156°; C8-C9-O10-H30 -61°; C8-C9-C11-C12 171°; C14-C15-S16-H37 169°, 0.081

C=C[C@@H](CC)O/C=C\C#CC

- 1: C1-C2-C3-C4 118°; C2-C3-C4-C5 -178°; C2-C3-O6-C7 70°; C3-O6-C7-C8 178°, 0.000
- 2: C1-C2-C3-C4 119°; C2-C3-C4-C5 -178°; C2-C3-O6-C7 69°; C3-O6-C7-C8 179°, 0.000
- 3: C1-C2-C3-C4 119°; C2-C3-C4-C5 -179°; C2-C3-O6-C7 70°; C3-O6-C7-C8 177°, 0.000
- 4: C1-C2-C3-C4 114°; C2-C3-C4-C5 -70°; C2-C3-O6-C7 159°; C3-O6-C7-C8 -2°, 0.026
- 5: C1-C2-C3-C4 -121°; C2-C3-C4-C5 65°; C2-C3-O6-C7 165°; C3-O6-C7-C8 157°, 0.029

C1=C(c2cccs2)[C@@H]1[C@@H]1CO1

- 1: C1-C2-C3-C4 -176°; C2-C8-C9-C10 168°, 0.000
- 2: C1-C2-C3-C4 1°; C2-C8-C9-C10 -45°, 0.079
- 3: C1-C2-C3-C4 -6°; C2-C8-C9-C10 55°, 0.089

O[C@@H](NC[C@@H]1CCCCCS1)c1cnnc(C(F)(F)F)n1

- 1: H22-O1-C2-N3 -100°; O1-C2-N3-C4 53°; C2-N3-C4-C5 147°; N3-C4-C5-C6 -61°; O1-C2-C12-C13 164°; hydrogen bond O1-H···N21 2.11 Å, 0.000
- 2: H22-O1-C2-N3 -108°; O1-C2-N3-C4 -72°; C2-N3-C4-C5 -111°; N3-C4-C5-C6 -174°; O1-C2-C12-C13 171°; hydrogen bond O1-H···N21 2.06 Å, 0.015
- 3: H22-O1-C2-N3 -127°; O1-C2-N3-C4 45°; C2-N3-C4-C5 74°; N3-C4-C5-C6 180°; O1-C2-C12-C13 -178°; hydrogen bond O1-H···N21 2.02 Å, 0.033
- 4: H22-O1-C2-N3 -144°; O1-C2-N3-C4 57°; C2-N3-C4-C5 -75°; N3-C4-C5-C6 -51°; O1-C2-C12-C13 -164°; hydrogen bond O1-H···N21 2.06 Å, 0.035
- 5: H22-O1-C2-N3 -123°; O1-C2-N3-C4 -62°; C2-N3-C4-C5 -80°; N3-C4-C5-C6 -58°; O1-C2-C12-C13 -177°; hydrogen bond O1-H···N21 2.03 Å, 0.053